**Bond dissociation enthalpy by substituent (calculated, gas phase, 298.15 K, from a machine-learned potential, ±0.02 eV)**

substituent	molecule	product	bond dissociation enthalpy (eV)
trifluoromethyl	CC(=O)COC(=O)C(O)C(F)(F)F	CC(=O)COC(=O)[CH]C(F)(F)F + [OH]	4.054
methoxy	COC(O)C(=O)OCC(C)=O	CO[CH]C(=O)OCC(C)=O + [OH]	3.930
acetyl	CC(=O)COC(=O)C(O)C(C)=O	CC(=O)[CH]C(=O)OCC(C)=O + [OH]	3.856
carbamoyl	CC(=O)COC(=O)C(O)C(N)=O	CC(=O)COC(=O)[CH]C(N)=O + [OH]	3.862
methyl	CC(=O)COC(=O)C(C)O	C[CH]C(=O)OCC(C)=O + [OH]	3.885
carboxy	CC(=O)COC(=O)C(O)C(=O)O	CC(=O)COC(=O)[CH]C(=O)O + [OH]	3.758
fluoro	CC(=O)COC(=O)C(O)F	CC(=O)COC(=O)[CH]F + [OH]	4.236
formyl	CC(=O)COC(=O)C(O)C=O	CC(=O)COC(=O)[CH]C=O + [OH]	3.727
acetoxy	CC(=O)COC(=O)C(O)OC(C)=O	CC(=O)COC(=O)[CH]OC(C)=O + [OH]	4.013
nitro	CC(=O)COC(=O)C(O)[N+](=O)[O-]	CC(=O)COC(=O)[CH][N+](=O)[O-] + [OH]	4.223
amino	CC(=O)COC(=O)C(N)O	CC(=O)COC(=O)[CH]N + [OH]	3.440
benzyl	CC(=O)COC(=O)C(O)Cc1ccccc1	CC(=O)COC(=O)[CH]Cc1ccccc1 + [OH]	3.957
ethyl	CCC(O)C(=O)OCC(C)=O	CC[CH]C(=O)OCC(C)=O + [OH]	3.928
mercapto	CC(=O)COC(=O)C(O)S	CC(=O)COC(=O)[CH]S + [OH]	3.481
cyano	CC(=O)COC(=O)C(O)C#N	CC(=O)COC(=O)[CH]C#N + [OH]	3.586
chloro	CC(=O)COC(=O)C(O)Cl	CC(=O)COC(=O)[CH]Cl + [OH]	3.938
dimethylamino	CC(=O)COC(=O)C(O)N(C)C	CC(=O)COC(=O)[CH]N(C)C + [OH]	3.480
ethynyl	C#CC(O)C(=O)OCC(C)=O	C#C[CH]C(=O)OCC(C)=O + [OH]	3.401
acetamido	CC(=O)COC(=O)C(O)NC(C)=O	CC(=O)COC(=O)[CH]NC(C)=O + [OH]	3.498
tert-butyl	CC(=O)COC(=O)C(O)C(C)(C)C	CC(=O)COC(=O)[CH]C(C)(C)C + [OH]	3.891

substituent	molecule	product	bond dissociation enthalpy (eV)
fluoro	O=Cc1cccnc1F	O=Cc1[c]ccnc1F + [H]	4.998
chloro	O=Cc1cccnc1Cl	O=Cc1[c]ccnc1Cl + [H]	4.984
cyano	N#Cc1ncccc1C=O	N#Cc1ncc[c]c1C=O + [H]	5.000
carbamoyl	NC(=O)c1ncccc1C=O	NC(=O)c1ncc[c]c1C=O + [H]	4.978
bromo	O=Cc1cccnc1Br	O=Cc1[c]ccnc1Br + [H]	4.977
methyl	Cc1ncccc1C=O	Cc1ncc[c]c1C=O + [H]	4.880
mercapto	O=Cc1cccnc1S	O=Cc1[c]ccnc1S + [H]	4.880
benzyl	O=Cc1cccnc1Cc1ccccc1	O=Cc1[c]ccnc1Cc1ccccc1 + [H]	4.881
acetyl	CC(=O)c1ncccc1C=O	CC(=O)c1ncc[c]c1C=O + [H]	4.968
methylsulfonyl	CS(=O)(=O)c1ncccc1C=O	CS(=O)(=O)c1ncc[c]c1C=O + [H]	4.987
ethyl	CCc1ncccc1C=O	CCc1ncc[c]c1C=O + [H]	4.893
hydroxy	O=Cc1cccnc1O	O=Cc1[c]ccnc1O + [H]	4.890
cyclopropyl	O=Cc1cccnc1C1CC1	O=Cc1[c]ccnc1C1CC1 + [H]	4.877
trifluoromethyl	O=Cc1cccnc1C(F)(F)F	O=Cc1[c]ccnc1C(F)(F)F + [H]	4.993
hydroxymethyl	O=Cc1cccnc1CO	O=Cc1[c]ccnc1CO + [H]	4.897
methoxy	COc1ncccc1C=O	COc1ncc[c]c1C=O + [H]	4.975
ethynyl	C#Cc1ncccc1C=O	C#Cc1ncc[c]c1C=O + [H]	4.975
vinyl	C=Cc1ncccc1C=O	C=Cc1ncc[c]c1C=O + [H]	4.883
isopropyl	CC(C)c1ncccc1C=O	CC(C)c1ncc[c]c1C=O + [H]	4.872
nitro	O=Cc1cccnc1[N+](=O)[O-]	O=Cc1[c]ccnc1[N+](=O)[O-] + [H]	5.007

substituent	molecule	product	bond dissociation enthalpy (eV)
methylsulfonyl	COc1cnccc1S(C)(=O)=O	COc1[c]nccc1S(C)(=O)=O + [H]	4.572
acetyl	COc1cnccc1C(C)=O	COc1[c]nccc1C(C)=O + [H]	4.548
fluoro	COc1cnccc1F	COc1[c]nccc1F + [H]	4.593
aminomethyl	COc1cnccc1CN	COc1[c]nccc1CN + [H]	4.571
ethyl	CCc1ccncc1OC	CCc1ccn[c]c1OC + [H]	4.569
methylthio	COc1cnccc1SC	COc1[c]nccc1SC + [H]	4.555
acetoxy	COc1cnccc1OC(C)=O	COc1[c]nccc1OC(C)=O + [H]	4.591
vinyl	C=Cc1ccncc1OC	C=Cc1ccn[c]c1OC + [H]	4.569
acetamido	COc1cnccc1NC(C)=O	COc1[c]nccc1NC(C)=O + [H]	4.583
carboxy	COc1cnccc1C(=O)O	COc1[c]nccc1C(=O)O + [H]	4.563
amino	COc1cnccc1N	COc1[c]nccc1N + [H]	4.584
mercapto	COc1cnccc1S	COc1[c]nccc1S + [H]	4.565
formyl	COc1cnccc1C=O	COc1[c]nccc1C=O + [H]	4.563
chloro	COc1cnccc1Cl	COc1[c]nccc1Cl + [H]	4.578
dimethylamino	COc1cnccc1N(C)C	COc1[c]nccc1N(C)C + [H]	4.569
methyl	COc1cnccc1C	COc1[c]nccc1C + [H]	4.575
bromo	COc1cnccc1Br	COc1[c]nccc1Br + [H]	4.569
nitro	COc1cnccc1[N+](=O)[O-]	COc1[c]nccc1[N+](=O)[O-] + [H]	4.582
carbamoyl	COc1cnccc1C(N)=O	COc1[c]nccc1C(N)=O + [H]	4.547
H	COc1cccnc1 (3-methoxypyridine)	COc1[c]nccc1 + [H]	4.572